Electron affinities of radicals (calculated, gas phase, 298.15 K, machine-learned potential, ±0.5 kcal/mol):

| radical | anion | electron affinity (kcal/mol) |
| --- | --- | --- |
| [CH2]C(=O)CC(O)C[N+](=O)[O-] | [CH2-]C(=O)CC(O)C[N+](=O)[O-] | 62.8 |
| CC(=O)[CH]C(O)C[N+](=O)[O-] | CC(=O)[CH-]C(O)C[N+](=O)[O-] | 63.3 |
| CC(=O)CC([O])C[N+](=O)[O-] | CC(=O)CC([O-])C[N+](=O)[O-] | 70.0 |